**Dissociation curves (calculated, gas phase, molecules kept rigid in the shapes that they have in contact, zero with the same shapes far apart, machine-learned potential, ±0.1 kcal/mol)**

[C-]#N and Cc1ccccc1, N···H

distance (Å)	energy (kcal/mol)
1.86	-6.4
2.06	-8.7
2.26	-9.2
2.46	-8.9
2.66	-8.2
2.96	-6.9
3.26	-5.7
3.76	-4.1
4.26	-3.0
5.26	-1.6
6.26	-1.0
8.26	-0.5

C#C/C(C)=C/Br and O, C···H

distance (Å)	energy (kcal/mol)
2.04	-1.6
2.24	-3.3
2.44	-3.7
2.64	-3.5
2.84	-3.0
3.14	-2.3
3.44	-1.6
3.94	-0.9
4.44	-0.5
5.44	-0.2
6.44	-0.1
8.44	0.0

CN and CSSC, C···S

distance (Å)	energy (kcal/mol)
3.53	-2.1
3.73	-3.6
3.93	-3.9
4.13	-3.7
4.33	-3.3
4.63	-2.6
4.93	-1.9
5.43	-1.2
5.93	-0.8
6.93	-0.4
7.93	-0.2
9.93	-0.1

C=NC(=O)CBr and CS, Br···S

distance (Å)	energy (kcal/mol)
3.81	-3.1
4.01	-4.5
4.21	-4.8
4.41	-4.6
4.61	-4.2
4.91	-3.4
5.21	-2.7
5.71	-1.7
6.21	-1.1
7.21	-0.5
8.21	-0.3
10.21	-0.1

CO/C=C/CCl and ClC(Cl)Cl, Cl···H

distance (Å)	energy (kcal/mol)
2.16	-3.7
2.36	-5.4
2.56	-5.8
2.76	-5.6
2.96	-5.1
3.26	-4.2
3.56	-3.4
4.06	-2.3
4.56	-1.6
5.56	-0.7
6.56	-0.3
8.56	-0.1

CF and C1CCCC1, C···C

distance (Å)	energy (kcal/mol)
3.39	-0.5
3.59	-1.4
3.79	-1.6
3.99	-1.5
4.19	-1.3
4.49	-0.9
4.79	-0.7
5.29	-0.4
5.79	-0.2
6.79	-0.1
7.79	0.0
9.79	0.0